Geometry and vibrations of CCO[C@@H]1CN[C@H]2CCCCNC[C@H]21, C11H22N2O (calculated, isolated molecules, Å, at the energy minimum)

Vibrational wavenumbers, cm⁻¹: 33, 65, 67, 122, 142, 186, 204, 224, 235, 247, 279, 320, 352, 379, 389, 424, 466, 486, 501, 562, 580, 645, 755, 777, 810, 818, 824, 869, 891, 914, 916, 941, 978, 1012, 1030, 1041, 1066, 1081, 1099, 1106, 1126, 1131, 1146, 1169, 1170, 1179, 1190, 1190, 1201, 1213, 1249, 1271, 1276, 1284, 1292, 1308, 1311, 1348, 1357, 1361, 1369, 1377, 1393, 1397, 1402, 1408, 1410, 1416, 1444, 1449, 1481, 1489, 1492, 1493, 1504, 1509, 1514, 1520, 1523, 1534, 2941, 2954, 2959, 2982, 2990, 3011, 3025, 3028, 3033, 3037, 3049, 3050, 3062, 3072, 3076, 3085, 3089, 3093, 3129, 3135, 3524, 3554
Zero-point energy: 208.2 kcal/mol
Entropy at 298.15 K (vibrations below 60 cm^-1 counted as 60): 486.4 J/(mol K)
Rotational constants (GHz): 1.216, 0.408, 0.324

36
CCO[C@@H]1CN[C@H]2CCCCNC[C@H]21 C11H22N2O
C 1.371 0.199 -0.413
C -0.032 -0.240 0.005
N 2.060 -0.657 -1.368
C -0.525 0.667 -3.320
C -0.370 0.250 1.412
C -1.027 1.212 -1.984
C 0.934 0.224 -3.395
H 0.921 -0.675 5.603
H -3.130 0.726 -0.153
H -2.004 1.668 -2.164
C -1.249 0.201 -0.860
N -2.163 0.810 0.126
H -1.694 -0.700 -1.306
C 0.163 -0.107 3.678
H 1.159 0.007 -4.441
H 2.333 -1.508 -0.895
H 0.355 -1.544 -2.305
H 1.991 0.232 0.483
H -0.033 -1.331 0.074
H -2.218 -0.821 1.536
H -1.161 -0.174 -3.616
H 1.341 1.216 -0.807
H -0.682 1.442 -4.072
H -2.338 0.821 2.219
H 1.895 -1.693 -3.135
H 0.618 -2.031 4.510
H -0.032 1.286 1.548
H -0.389 2.025 -1.630
C 1.283 -1.006 -2.551
O 0.267 -0.585 2.350
C 0.983 -1.008 4.568
H 1.596 1.043 -3.106
H 0.528 0.926 3.725
C -1.890 0.222 1.426
H 2.027 -0.996 4.260
H -0.885 -0.102 3.997